Electron affinities of radicals (calculated, isolated molecules, 298.15 K, ±0.02 eV)

radical: anion | electron affinity (eV)
- Cn1nnc(C[O])n1: Cn1nnc(C[O-])n1 | 2.159